**Conformers, calculated (isolated molecules, atoms numbered as in the SMILES, hydrogens last, from a machine-learned potential, ±0.1 kcal/mol)**

CC(=O)CC[C@@H](OC(C)=O)c1ccncc1:

{"conformer": "1", "shape": "C1-C2-C4-C5 -171°; C2-C4-C5-C6 71°; C4-C5-C6-O7 65°; C5-C6-O7-C8 -161°; C6-O7-C8-C9 -177°", "relative_energy_kcal_per_mol": 0.00}
{"conformer": "2", "shape": "C1-C2-C4-C5 170°; C2-C4-C5-C6 -63°; C4-C5-C6-O7 -173°; C5-C6-O7-C8 -163°; C6-O7-C8-C9 -179°", "relative_energy_kcal_per_mol": 0.05}
{"conformer": "3", "shape": "C1-C2-C4-C5 -176°; C2-C4-C5-C6 -179°; C4-C5-C6-O7 63°; C5-C6-O7-C8 -161°; C6-O7-C8-C9 -176°", "relative_energy_kcal_per_mol": 0.86}
{"conformer": "4", "shape": "C1-C2-C4-C5 154°; C2-C4-C5-C6 -92°; C4-C5-C6-O7 -67°; C5-C6-O7-C8 -83°; C6-O7-C8-C9 179°", "relative_energy_kcal_per_mol": 0.93}
{"conformer": "5", "shape": "C1-C2-C4-C5 178°; C2-C4-C5-C6 178°; C4-C5-C6-O7 178°; C5-C6-O7-C8 -85°; C6-O7-C8-C9 179°", "relative_energy_kcal_per_mol": 1.08}

CC(=O)CC[C@@H](S)OC(C)=O:

{"conformer": "1", "shape": "C1-C2-C4-C5 180°; C2-C4-C5-C6 -177°; C4-C5-C6-S7 -59°; C5-C6-S7-H20 -164°; C5-C6-O8-C9 163°", "relative_energy_kcal_per_mol": 0.00}
{"conformer": "2", "shape": "C1-C2-C4-C5 175°; C2-C4-C5-C6 175°; C4-C5-C6-S7 68°; C5-C6-S7-H20 -166°; C5-C6-O8-C9 164°", "relative_energy_kcal_per_mol": 0.25}
{"conformer": "3", "shape": "C1-C2-C4-C5 -78°; C2-C4-C5-C6 -54°; C4-C5-C6-S7 -176°; C5-C6-S7-H20 -166°; C5-C6-O8-C9 159°", "relative_energy_kcal_per_mol": 1.19}
{"conformer": "4", "shape": "C1-C2-C4-C5 159°; C2-C4-C5-C6 -90°; C4-C5-C6-S7 57°; C5-C6-S7-H20 45°; C5-C6-O8-C9 88°", "relative_energy_kcal_per_mol": 1.30}
{"conformer": "5", "shape": "C1-C2-C4-C5 91°; C2-C4-C5-C6 177°; C4-C5-C6-S7 68°; C5-C6-S7-H20 -166°; C5-C6-O8-C9 164°", "relative_energy_kcal_per_mol": 1.62}

CC(=O)N[C@@H](COC(F)(F)F)OC(C)=O:

{"conformer": "1", "shape": "C1-C2-N4-C5 173°; C2-N4-C5-C6 133°; N4-C5-C6-O7 -173°; C5-C6-O7-C8 -125°; C6-O7-C8-F9 -59°; hydrogen bond N4-H···O15 2.20 Å", "relative_energy_kcal_per_mol": 0.00}
{"conformer": "2", "shape": "C1-C2-N4-C5 176°; C2-N4-C5-C6 137°; N4-C5-C6-O7 -70°; C5-C6-O7-C8 173°; C6-O7-C8-F9 58°", "relative_energy_kcal_per_mol": 0.79}
{"conformer": "3", "shape": "C1-C2-N4-C5 170°; C2-N4-C5-C6 159°; N4-C5-C6-O7 46°; C5-C6-O7-C8 80°; C6-O7-C8-F9 32°", "relative_energy_kcal_per_mol": 1.01}
{"conformer": "4", "shape": "C1-C2-N4-C5 172°; C2-N4-C5-C6 154°; N4-C5-C6-O7 45°; C5-C6-O7-C8 79°; C6-O7-C8-F9 152°", "relative_energy_kcal_per_mol": 1.02}
{"conformer": "5", "shape": "C1-C2-N4-C5 175°; C2-N4-C5-C6 157°; N4-C5-C6-O7 45°; C5-C6-O7-C8 80°; C6-O7-C8-F9 153°", "relative_energy_kcal_per_mol": 1.05}

CC(=O)NC[C@@H](CO)OC(C)=O:

{"conformer": "1", "shape": "C1-C2-N4-C5 -178°; C2-N4-C5-C6 -92°; N4-C5-C6-C7 -53°; C5-C6-C7-O8 -50°; C6-C7-O8-H22 -167°", "relative_energy_kcal_per_mol": 0.00}
{"conformer": "2", "shape": "C1-C2-N4-C5 176°; C2-N4-C5-C6 -78°; N4-C5-C6-C7 176°; C5-C6-C7-O8 56°; C6-C7-O8-H22 63°", "relative_energy_kcal_per_mol": 0.49}
{"conformer": "3", "shape": "C1-C2-N4-C5 -179°; C2-N4-C5-C6 75°; N4-C5-C6-C7 45°; C5-C6-C7-O8 50°; C6-C7-O8-H22 64°", "relative_energy_kcal_per_mol": 1.21}
{"conformer": "4", "shape": "C1-C2-N4-C5 -179°; C2-N4-C5-C6 161°; N4-C5-C6-C7 177°; C5-C6-C7-O8 -67°; C6-C7-O8-H22 176°; hydrogen bond N4-H···O12 2.17 Å", "relative_energy_kcal_per_mol": 1.34}
{"conformer": "5", "shape": "C1-C2-N4-C5 180°; C2-N4-C5-C6 -174°; N4-C5-C6-C7 171°; C5-C6-C7-O8 -70°; C6-C7-O8-H22 80°; hydrogen bond N4-H···O12 2.07 Å", "relative_energy_kcal_per_mol": 1.36}

CC(=O)NC[C@@H](O)OC(C)=O:

{"conformer": "1", "shape": "C1-C2-N4-C5 178°; C2-N4-C5-C6 65°; N4-C5-C6-O7 -88°; C5-C6-O7-H19 43°; C5-C6-O8-C9 67°; hydrogen bond O7-H···O3 1.83 Å", "relative_energy_kcal_per_mol": 0.00}
{"conformer": "2", "shape": "C1-C2-N4-C5 175°; C2-N4-C5-C6 -116°; N4-C5-C6-O7 -54°; C5-C6-O7-H19 -175°; C5-C6-O8-C9 177°; hydrogen bond O7-H···O11 2.10 Å", "relative_energy_kcal_per_mol": 0.12}
{"conformer": "3", "shape": "C1-C2-N4-C5 -177°; C2-N4-C5-C6 -82°; N4-C5-C6-O7 55°; C5-C6-O7-H19 20°; C5-C6-O8-C9 83°; hydrogen bond O7-H···O3 1.92 Å", "relative_energy_kcal_per_mol": 0.74}
{"conformer": "4", "shape": "C1-C2-N4-C5 -12°; C2-N4-C5-C6 -89°; N4-C5-C6-O7 -179°; C5-C6-O7-H19 -173°; C5-C6-O8-C9 175°; hydrogen bond O7-H···O11 2.16 Å", "relative_energy_kcal_per_mol": 2.91}
{"conformer": "5", "shape": "C1-C2-N4-C5 -168°; C2-N4-C5-C6 90°; N4-C5-C6-O7 174°; C5-C6-O7-H19 60°; C5-C6-O8-C9 93°", "relative_energy_kcal_per_mol": 3.48}

CC(=O)NC[C@@H](OC(C)=O)C(F)F:

{"conformer": "1", "shape": "C1-C2-N4-C5 176°; C2-N4-C5-C6 92°; N4-C5-C6-O7 -60°; C5-C6-O7-C8 -77°; C6-O7-C8-C9 172°", "relative_energy_kcal_per_mol": 0.00}
{"conformer": "2", "shape": "C1-C2-N4-C5 180°; C2-N4-C5-C6 -164°; N4-C5-C6-O7 65°; C5-C6-O7-C8 -96°; C6-O7-C8-C9 -174°; hydrogen bond N4-H···O10 2.16 Å", "relative_energy_kcal_per_mol": 1.14}
{"conformer": "3", "shape": "C1-C2-N4-C5 -178°; C2-N4-C5-C6 79°; N4-C5-C6-O7 62°; C5-C6-O7-C8 -160°; C6-O7-C8-C9 177°", "relative_energy_kcal_per_mol": 1.17}
{"conformer": "4", "shape": "C1-C2-N4-C5 -175°; C2-N4-C5-C6 90°; N4-C5-C6-O7 -49°; C5-C6-O7-C8 -84°; C6-O7-C8-C9 171°", "relative_energy_kcal_per_mol": 1.38}
{"conformer": "5", "shape": "C1-C2-N4-C5 -173°; C2-N4-C5-C6 -136°; N4-C5-C6-O7 -56°; C5-C6-O7-C8 -89°; C6-O7-C8-C9 -177°", "relative_energy_kcal_per_mol": 2.40}